Calculated bond dissociation enthalpies of aminomethylcyclopropane, NCC1CC1 (gas phase, 298.15 K, from a machine-learned potential, ±0.4 kcal/mol)

bond	radicals formed	bond dissociation enthalpy (kcal/mol)
C-N	amino radical, [NH2] + [CH2]C1CC1	83.0
C-H	N[CH]C1CC1 + hydrogen atom, [H]	91.4
C-C	[CH2]N + [CH]1CC1	91.5
N-H	[NH]CC1CC1 + hydrogen atom, [H]	99.7
C-H	NC[C]1CC1 + hydrogen atom, [H]	106.5
C-H	NCC1[CH]C1 + hydrogen atom, [H]	108.8